Reaction thermochemistry (calculated, isolated molecules, 298.15 K, ±0.8 kcal/mol):

| reaction | reaction enthalpy (kcal/mol) | ΔG (kcal/mol) | log10 K |
| --- | --- | --- | --- |
| COC(C)CCOC(C)=O + ClCl → COC(C)(Cl)CCOC(C)=O + Cl | -33.8 | -32.4 | 23.8 |
| COC(C)CCOC(C)=O + ClCl → COC(CCl)CCOC(C)=O + Cl | -26.4 | -25.6 | 18.8 |
| COC(C)CCOC(C)=O + O → CC(=O)O + COC(C)CCO | 3.1 | 1.9 | -1.4 |
| COC(C)CCOC(C)=O + C → CCC(C)OC + COC(C)=O | 5.8 | 3.2 | -2.3 |
| COC(C)CCOC(C)=O + C → CCOC(C)=O + COC(C)C | 3.0 | 0.4 | -0.3 |
| NCc1ccc(O)nn1 + ClCl → NC(Cl)c1ccc(O)nn1 + Cl | -33.9 | -33.1 | 24.2 |
| NCc1ccc(O)nn1 + C → CN + Cc1ccc(O)nn1 | 4.4 | 2.2 | -1.6 |
| NCc1ccc(O)nn1 + O[N+](=O)[O-] → NCc1nnc(O)cc1[N+](=O)[O-] + O | -23.8 | -22.2 | 16.2 |
| NCc1ccc(O)nn1 + O[N+](=O)[O-] → NCc1cc([N+](=O)[O-])c(O)nn1 + O | -23.6 | -22.0 | 16.1 |
| NCc1ccc(O)nn1 + ClCl → NCc1nnc(O)cc1Cl + Cl | -28.0 | -27.2 | 20.0 |
| NCc1ccc(O)nn1 + ClCl → NCc1cc(Cl)c(O)nn1 + Cl | -26.9 | -26.4 | 19.3 |
| C=C(C)C1=CCCC1CCO + C → C=C(C)C1=CCCC1CC + CO | 6.0 | 3.9 | -2.9 |
| C=C(C)C1=CCCC1CCO + Br → CC(C)(Br)C1=CCCC1CCO | -13.8 | -1.6 | 1.2 |
| C=C(C)C1=CCCC1CCO + BrBr → CC(Br)(CBr)C1=CCCC1CCO | -24.6 | -12.3 | 9.0 |
| C=C(C)C1=CCCC1CCO + Cl → C=C(C)C1(Cl)CCCC1CCO | -9.9 | 1.0 | -0.7 |
| C=C(C)C1=CCCC1CCO + Cl → CC(C)(Cl)C1=CCCC1CCO | -11.4 | 0.2 | -0.1 |
| C=C(C)C1=CCCC1CCO + O → C=C(C)C1C(O)CCC1CCO | -4.6 | 6.4 | -4.7 |
| C=C(C)C1=CCCC1CCO + O → C=C(C)C1(O)CCCC1CCO | -5.6 | 6.7 | -4.9 |
| C=C(C)C1=CCCC1CCO + ClCl → C=C(C)C1=CC(Cl)CC1CCO + Cl | -30.6 | -30.3 | 22.2 |
| N#Cc1ccc(-c2cccc(CCl)c2)cc1 + C → CCl + Cc1cccc(-c2ccc(C#N)cc2)c1 | 2.8 | 0.8 | -0.6 |
| N#Cc1ccc(-c2cccc(CCl)c2)cc1 + O → N#Cc1ccc(-c2cccc(CO)c2)cc1 + Cl | 6.2 | 6.4 | -4.7 |
| N#Cc1ccc(-c2cccc(CCl)c2)cc1 + O → NC(=O)c1ccc(-c2cccc(CCl)c2)cc1 | -17.5 | -6.0 | 4.4 |
| N#Cc1ccc(-c2cccc(CCl)c2)cc1 + ClCl → N#Cc1ccc(-c2cccc(C(Cl)Cl)c2)cc1 + Cl | -25.9 | -25.1 | 18.4 |
| N#Cc1ccc(-c2cccc(CCl)c2)cc1 + O[N+](=O)[O-] → N#Cc1ccc(-c2cccc(CCl)c2)cc1[N+](=O)[O-] + O | -23.5 | -21.8 | 15.9 |
| N#Cc1ccc(-c2cccc(CCl)c2)cc1 + ClCl → N#Cc1ccc(-c2cccc(CCl)c2)cc1Cl + Cl | -27.3 | -26.5 | 19.4 |
| N#Cc1ccc(-c2cccc(CCl)c2)cc1 + ClCl → N#Cc1ccc(-c2cc(Cl)cc(CCl)c2)cc1 + Cl | -28.8 | -28.2 | 20.7 |
| N#Cc1ccc(-c2cccc(CCl)c2)cc1 + O[N+](=O)[O-] → N#Cc1ccc(-c2cccc(CCl)c2[N+](=O)[O-])cc1 + O | -23.7 | -21.9 | 16.1 |
| CC(=O)OC(=O)Cc1ccc(C)cc1 + ClCl → Cc1ccc(CC(=O)OC(=O)CCl)cc1 + Cl | -23.2 | -22.0 | 16.1 |
| CC(=O)OC(=O)Cc1ccc(C)cc1 + ClCl → CC(=O)OC(=O)Cc1ccc(C)c(Cl)c1 + Cl | -29.9 | -28.6 | 20.9 |
| CC(=O)OC(=O)Cc1ccc(C)cc1 + O[N+](=O)[O-] → CC(=O)OC(=O)Cc1ccc(C)c([N+](=O)[O-])c1 + O | -27.9 | -25.5 | 18.7 |
| CC(=O)OC(=O)Cc1ccc(C)cc1 + C → CC + Cc1ccc(CC(=O)OC=O)cc1 | 9.0 | 7.9 | -5.8 |
| CC(=O)OC(=O)Cc1ccc(C)cc1 + ClCl → CC(=O)OC(=O)Cc1ccc(C)cc1Cl + Cl | -29.1 | -28.1 | 20.6 |
| CC(=O)OC(=O)Cc1ccc(C)cc1 + O[N+](=O)[O-] → CC(=O)OC(=O)Cc1ccc(C)cc1[N+](=O)[O-] + O | -29.2 | -27.0 | 19.8 |
| CC(=O)OC(=O)Cc1ccc(C)cc1 + O → CC(=O)O + Cc1ccc(CC(=O)O)cc1 | -8.8 | -10.7 | 7.9 |
| CC(=O)OC(=O)Cc1ccc(C)cc1 + ClCl → CC(=O)OC(=O)C(Cl)c1ccc(C)cc1 + Cl | -24.2 | -23.6 | 17.3 |
| Oc1cc(Cc2ccccc2)ccn1 + ClCl → Oc1nccc(Cc2ccccc2)c1Cl + Cl | -27.6 | -26.9 | 19.7 |
| Oc1cc(Cc2ccccc2)ccn1 + O[N+](=O)[O-] → O=[N+]([O-])c1cc(Cc2ccccc2)cc(O)n1 + O | -28.8 | -27.2 | 19.9 |
| Oc1cc(Cc2ccccc2)ccn1 + C → Cc1ccccc1 + Cc1ccnc(O)c1 | 2.3 | -1.3 | 1.0 |
| Oc1cc(Cc2ccccc2)ccn1 + ClCl → Oc1cc(Cc2ccccc2)cc(Cl)n1 + Cl | -30.6 | -29.8 | 21.9 |
| Oc1cc(Cc2ccccc2)ccn1 + ClCl → Oc1cc(C(Cl)c2ccccc2)ccn1 + Cl | -27.2 | -26.4 | 19.4 |
| Oc1cc(Cc2ccccc2)ccn1 + O[N+](=O)[O-] → O=[N+]([O-])c1c(Cc2ccccc2)ccnc1O + O | -24.4 | -22.0 | 16.1 |